Acidities (computed, gas phase, 298.15 K, ±2 kJ/mol):

COP(=O)(OC)OCC=CCC=O

| ion formed | atom | deprotonation enthalpy (kJ/mol) |
| --- | --- | --- |
| COP(=O)(OC)OCC=C[CH-]C=O | C | 1423.1 |

CC(CCN)CCN

| ion formed | atom | deprotonation enthalpy (kJ/mol) |
| --- | --- | --- |
| CC(CC[NH-])CCN | N | 1621.2 |

Oc1nncs1

| ion formed | atom | deprotonation enthalpy (kJ/mol) |
| --- | --- | --- |
| [O-]c1nncs1 | O | 1365.8 |

CC(=O)COc1cnc2occ(Cl)c2c1S(N)(=O)=O

| ion formed | atom | deprotonation enthalpy (kJ/mol) |
| --- | --- | --- |
| CC(=O)COc1cnc2occ(Cl)c2c1S([NH-])(=O)=O | N | 1380.8 |
| CC(=O)[CH-]Oc1cnc2occ(Cl)c2c1S(N)(=O)=O | C | 1402.8 |
| [CH2-]C(=O)COc1cnc2occ(Cl)c2c1S(N)(=O)=O | C | 1413.1 |

C=COC(=O)Cc1ccc(C#N)cc1

| ion formed | atom | deprotonation enthalpy (kJ/mol) |
| --- | --- | --- |
| C=COC(=O)[CH-]c1ccc(C#N)cc1 | C | 1387.0 |